Calculated geometry (gas phase, Å, at the energy minimum)

**C#C[C@@H](C(C)(C)/C(=N/O)Oc1nnn[nH]1)[Si](C)(C)CN, C11H20N6O2Si**

40
C#C[C@@H](C(C)(C)/C(=N/O)Oc1nnn[nH]1)[Si](C)(C)CN C11H20N6O2Si
H -1.2339 -2.6169 -2.9096
C -1.7149 1.3754 0.0479
C -2.4838 -0.2464 1.7667
O -0.2009 1.3189 2.5176
H 1.4537 0.3336 -3.0412
H 2.4843 0.5121 -0.7454
N 1.8615 1.2104 -1.1346
H 1.2181 -3.2722 -1.1263
C 1.5882 -2.2519 -1.2198
N 0.7155 3.3513 3.2240
C -1.1546 -2.3954 0.3757
C -1.1086 -3.5045 0.8495
H -0.0112 -1.8773 -3.9407
H -1.4426 -0.9589 -3.4701
H -2.2699 -1.1553 2.3245
H -2.1074 -1.0338 -0.8355
C -0.7063 -1.6856 -3.1225
C -1.1859 -1.0716 -0.2411
C 0.9426 0.5757 -2.0997
H -2.6280 1.2192 -0.5266
Si 0.1846 -1.0835 -1.5944
N 1.8517 3.8842 1.4273
C -0.0986 0.3180 1.5758
H -2.6259 0.5746 2.4667
C 0.5778 2.4008 2.3401
N 1.5239 4.2641 2.6147
H -1.8995 2.1779 0.7601
H 2.4558 1.8766 -1.6149
N 0.9473 -0.3866 1.4164
C -1.3508 0.0795 0.7833
H -3.4096 -0.3934 1.2102
H -0.9282 1.6967 -0.6311
H -1.0755 -4.4743 1.2805
H 1.3963 2.1510 0.3520
O 1.9837 0.0131 2.2630
N 1.2459 2.6943 1.2225
H 2.3085 -2.2281 -2.0405
H 2.0986 -2.0016 -0.2924
H 0.1600 1.2881 -2.3655
H 2.6381 -0.6780 2.1334

Rotational constants (GHz): 0.525, 0.242, 0.211

**COc1ccc([C@@H]2N[C@@H]2[Si](C)(C)C)cc1, C12H19NOSi**

34
COc1ccc([C@@H]2N[C@@H]2[Si](C)(C)C)cc1 C12H19NOSi
H -2.0407 -1.4274 -1.0944
H 3.7804 -0.1283 0.9332
C -1.5553 1.8708 -1.6549
H 0.0033 0.3292 2.9177
C 0.5378 0.6802 -1.6507
C -0.0965 -0.1936 1.9638
Si 1.5372 -0.9965 1.5426
H 0.3427 2.7991 -1.9789
H 3.0503 0.8403 2.2107
H -0.4061 0.5308 1.2106
H 1.6160 0.6854 -1.7466
C -0.1632 1.8646 -1.7820
H -3.8579 4.1435 -1.8363
H 1.0675 -2.1823 -2.1422
C 0.6551 -1.7861 -1.2208
H -0.8986 -0.9249 2.0797
H 2.3074 -2.7002 -0.1405
C -2.2298 0.6804 -1.4081
O -2.1559 3.0822 -1.7936
H -3.3045 0.6547 -1.3175
H -3.9019 2.7639 -0.7174
H 2.5247 1.0500 0.5406
C -1.5042 -0.5054 -1.2785
H -0.5775 -2.4645 0.2324
H 1.3122 -2.8919 3.1232
H 3.0080 -2.5916 2.7511
C 2.8438 0.3129 1.2777
C -3.5666 3.1080 -1.6973
C 1.4268 -2.0827 0.0209
N 0.1846 -2.8419 -0.3248
C -0.1208 -0.5249 -1.3804
H 2.1551 -1.5392 3.8801
H -4.0249 2.4931 -2.4737
C 2.0516 -2.1075 2.9543

Rotational constants (GHz): 1.024, 0.294, 0.276

**COc1ccc([C@@H]2N[C@H]2[Si](C)(C)C)cc1, C12H19NOSi**

34
COc1ccc([C@@H]2N[C@H]2[Si](C)(C)C)cc1 C12H19NOSi
H -3.8328 -0.6436 0.0918
H 1.5535 2.7962 -2.8320
C 2.5045 2.1327 0.3446
H 5.4390 4.0973 -1.1982
C -3.6901 -1.5734 0.6445
H -1.7864 0.6431 -0.1981
H -1.8583 -3.5131 2.5356
C -1.7560 -3.7877 1.4851
Si -1.9897 -2.3055 0.3752
C 1.4929 2.4042 -1.8269
H -2.4915 -4.5635 1.2670
H 3.3150 2.2971 1.0377
C 0.3093 1.2026 -0.0903
H -0.7611 -3.1593 -1.5975
H 5.1519 2.6082 -0.2729
O 3.6147 3.3136 -1.4752
H -1.9758 0.0832 2.0110
C 4.7102 3.5462 -0.6136
N -0.9937 0.0940 1.7569
C 1.3774 1.4297 0.7675
C 0.3812 1.7038 -1.3921
H 4.4135 4.1410 0.2520
H 0.3201 -1.3285 0.8667
C -0.7161 -1.0077 0.7959
H -0.4439 1.5407 -2.0742
H -3.8834 -1.3744 1.6998
C 2.5637 2.6185 -0.9585
C -1.7753 -2.8032 -1.4110
C -0.8706 0.4081 0.3349
H -0.7647 -4.2225 1.3501
H -2.4645 -3.6038 -1.6840
H 1.3187 1.0591 1.7817
H -1.9580 -1.9592 -2.0773
H -4.4538 -2.2742 0.3035

Rotational constants (GHz): 1.430, 0.203, 0.198